**Computed bond lengths and angles of CC(=O)N[C@H]1C[C@@H](CN)CO1 (gas phase, atoms numbered as in the SMILES, hydrogens last)**

bond: length (Å)
C1-C2: 1.509
C2=O3: 1.218
C2-N4: 1.365
N4-C5: 1.450
C5-C6: 1.535
C6-C7: 1.531
C7-C8: 1.515
C8-N9: 1.463
C7-C10: 1.522
C10-O11: 1.428
O11-C5: 1.415

angle: value (degrees)
C1-C2-O3: 121.8
C1-C2-N4: 115.2
O3-C2-N4: 123.0
C2-N4-C5: 123.7
N4-C5-C6: 113.7
N4-C5-O11: 112.2
C6-C5-O11: 107.3
C5-C6-C7: 104.2
C6-C7-C8: 113.6
C6-C7-C10: 101.8
C8-C7-C10: 113.3
C7-C8-N9: 110.4
C7-C10-O11: 105.4
C10-O11-C5: 109.4